Calculated bond dissociation enthalpies of NC(=O)COCC(F)(F)F (gas phase, 298.15 K, ±2 kJ/mol)

bond,radicals formed,bond dissociation enthalpy (kJ/mol)
C-N,amino radical ([NH2]) + O=[C]COCC(F)(F)F,422.3
C-C,N[C]=O + [CH2]OCC(F)(F)F,357.1
C-O,[CH2]C(N)=O + [O]CC(F)(F)F,348.4
C-O,NC(=O)C[O] + [CH2]C(F)(F)F,353.0
C-C,[CH2]OCC(N)=O + F[C](F)F,395.8
C-F,NC(=O)COC[C](F)F + fluorine atom ([F]),532.1
N-H,[NH]C(=O)COCC(F)(F)F + hydrogen atom ([H]),481.9
C-H,NC(=O)[CH]OCC(F)(F)F + hydrogen atom ([H]),380.0
C-H,NC(=O)CO[CH]C(F)(F)F + hydrogen atom ([H]),405.0